**Enthalpies of isomers, computed (isolated molecules, 298.15 K)**

C8H17F2N3O3 (±0.3 kcal/mol)

{"isomer": "CNC(F)(F)[C@]1(OC)NC[C@@](O)(CCO)N1", "enthalpy_above_the_lowest_of_these_kcal_per_mol": 1.6}
{"isomer": "CNC(F)(F)[C@]1(OC)NC[C@](O)(CCO)N1", "enthalpy_above_the_lowest_of_these_kcal_per_mol": 0.0}

C8H9ClO3S (±0.6 kcal/mol)

{"isomer": "CS(=O)(=O)COc1cccc(Cl)c1", "enthalpy_above_the_lowest_of_these_kcal_per_mol": 14.9}
{"isomer": "CS(=O)(=O)c1c(Cl)cccc1CO", "enthalpy_above_the_lowest_of_these_kcal_per_mol": 12.7}
{"isomer": "CS(=O)(=O)c1cccc(OCCl)c1", "enthalpy_above_the_lowest_of_these_kcal_per_mol": 11.7}
{"isomer": "O=S(=O)(CCO)c1ccccc1Cl", "enthalpy_above_the_lowest_of_these_kcal_per_mol": 9.6}
{"isomer": "COS(=O)(=O)c1cccc(CCl)c1", "enthalpy_above_the_lowest_of_these_kcal_per_mol": 5.0}
{"isomer": "CS(=O)(=O)OCc1ccc(Cl)cc1", "enthalpy_above_the_lowest_of_these_kcal_per_mol": 0.0}

C11H12N3OPS (±0.3 kcal/mol)

{"isomer": "CP(C)c1ccnc(/C(S)=C\\c2cnon2)c1", "enthalpy_above_the_lowest_of_these_kcal_per_mol": 2.5}
{"isomer": "CP(C)c1ccnc(/C(S)=C/c2cnon2)c1", "enthalpy_above_the_lowest_of_these_kcal_per_mol": 0.0}

C6H11NO2 (±0.4 kcal/mol)

{"isomer": "C[C@H](C[N+](=O)[O-])C1CC1", "enthalpy_above_the_lowest_of_these_kcal_per_mol": 94.9}
{"isomer": "C=C[C@H](C)CC[N+](=O)[O-]", "enthalpy_above_the_lowest_of_these_kcal_per_mol": 89.1}
{"isomer": "C=CCC[C@H](C)[N+](=O)[O-]", "enthalpy_above_the_lowest_of_these_kcal_per_mol": 87.3}
{"isomer": "C[C@H](CCC=O)C(N)=O", "enthalpy_above_the_lowest_of_these_kcal_per_mol": 7.8}
{"isomer": "CC(=O)[C@H](C)CC(N)=O", "enthalpy_above_the_lowest_of_these_kcal_per_mol": 0.5}
{"isomer": "CC(=O)C[C@H](C)C(N)=O", "enthalpy_above_the_lowest_of_these_kcal_per_mol": 0.0}